One bond to hydrogen stretched or pressed: computed positions (bohr) and forces (hartree/bohr, ±0.00018); atoms in the order of the SMILES, hydrogens last

| molecule | bond | relaxed length (bohr) | length (bohr) | force on H, away from its neighbour (hartree/bohr) | energy above the relaxed shape (hartree) |
| --- | --- | --- | --- | --- | --- |
| O=C=C(CCl)c1ccc(Cl)cc1 | C4–H14 | 2.049 | 2.254 | -0.0521 | 0.0059 |
| C#C/C=C\C(=O)OCCC=C | C8–H15 | 2.057 | 2.468 | -0.0760 | 0.0191 |
| C=C[C@@H](C#N)OC/C=C\c1ccc(C#N)cc1 | C17–H29 | 2.043 | 1.882 | 0.0747 | 0.0055 |
| C=C[C@@H]1CCC=C1c1ccc(C(F)(F)F)cc1 | C10–H28 | 2.041 | 1.795 | 0.1313 | 0.0142 |

O=C=C(CCl)c1ccc(Cl)cc1

atom x y z Fx Fy Fz
O1 0.201 1.946 -6.685 0.0003 -0.0002 0.0009
C2 0.853 1.652 -4.614 -0.0002 0.0002 -0.0011
C3 1.617 1.291 -2.259 0.0007 0.0005 -0.0009
C4 4.160 2.291 -1.585 0.0261 0.0111 -0.0391
Cl5 4.016 5.193 0.203 0.0002 -0.0008 -0.0008
C6 -0.043 0.015 -0.428 -0.0002 0.0002 -0.0007
C7 0.591 -0.039 2.131 0.0001 -0.0003 0.0010
C8 -0.952 -1.258 3.875 0.0002 0.0002 -0.0005
C9 -3.156 -2.415 3.065 0.0002 0.0000 0.0001
Cl10 -5.090 -3.919 5.229 -0.0001 -0.0001 0.0001
C11 -3.834 -2.380 0.528 0.0003 0.0004 -0.0005
C12 -2.278 -1.175 -1.199 0.0002 -0.0002 0.0011
H13 5.179 0.956 -0.405 0.0011 0.0004 -0.0013
H14 5.392 2.751 -3.415 -0.0284 -0.0115 0.0421
H15 2.275 0.902 2.799 -0.0002 0.0000 -0.0001
H16 -0.452 -1.291 5.853 0.0000 0.0000 0.0002
H17 -5.553 -3.294 -0.080 -0.0001 -0.0001 0.0000
H18 -2.811 -1.179 -3.174 -0.0002 0.0001 -0.0005

C#C/C=C\C(=O)OCCC=C

atom x y z Fx Fy Fz
C1 3.717 -1.451 3.789 0.0000 -0.0004 0.0000
C2 3.361 0.793 3.580 0.0001 0.0006 0.0001
C3 3.098 3.468 3.551 0.0000 -0.0005 0.0001
C4 1.842 4.901 1.874 -0.0001 -0.0006 -0.0005
C5 0.399 4.060 -0.366 0.0002 0.0020 0.0010
O6 -0.680 5.525 -1.743 -0.0002 0.0003 0.0001
O7 0.410 1.557 -0.696 -0.0020 -0.0017 -0.0059
C8 -1.024 0.670 -2.826 0.0282 0.0254 -0.0523
C9 -0.831 -2.185 -2.820 0.0020 0.0008 -0.0033
C10 -1.960 -3.347 -0.499 -0.0004 0.0010 0.0007
C11 -3.868 -4.989 -0.530 0.0004 0.0002 -0.0009
H12 4.000 -3.434 3.915 -0.0001 0.0001 0.0000
H13 4.041 4.439 5.087 0.0000 -0.0001 0.0000
H14 1.825 6.924 2.122 0.0000 0.0004 0.0000
H15 -0.087 1.652 -4.887 -0.0296 -0.0300 0.0632
H16 -2.972 1.306 -2.627 0.0017 0.0022 -0.0034
H17 -1.783 -2.904 -4.503 0.0001 0.0002 0.0004
H18 1.164 -2.697 -2.964 -0.0002 0.0000 0.0000
H19 -1.151 -2.760 1.288 0.0000 -0.0001 0.0000
H20 -4.627 -5.767 1.197 -0.0002 -0.0002 0.0004
H21 -4.712 -5.604 -2.289 0.0000 0.0001 0.0002

C=C[C@@H](C#N)OC/C=C\c1ccc(C#N)cc1

atom x y z Fx Fy Fz
C1 -2.806 4.754 6.733 0.0007 0.0008 0.0001
C2 -4.179 3.145 5.382 -0.0005 -0.0008 -0.0006
C3 -3.881 2.689 2.599 0.0000 -0.0003 0.0002
C4 -1.795 4.198 1.506 -0.0006 -0.0003 0.0003
N5 -0.117 5.302 0.647 0.0007 0.0004 -0.0004
O6 -3.430 0.087 2.231 0.0001 0.0002 0.0000
C7 -3.707 -0.658 -0.355 0.0000 0.0002 0.0002
C8 -3.205 -3.425 -0.552 0.0000 -0.0008 -0.0001
C9 -1.022 -4.469 -1.299 -0.0002 0.0002 -0.0001
C10 1.322 -3.132 -1.963 0.0010 0.0016 0.0007
C11 2.134 -0.986 -0.651 -0.0005 -0.0002 0.0001
C12 4.326 0.265 -1.354 0.0003 0.0003 -0.0002
C13 5.763 -0.647 -3.369 0.0006 0.0004 0.0002
C14 8.042 0.628 -4.098 -0.0010 -0.0005 0.0002
N15 9.885 1.644 -4.695 0.0008 0.0005 -0.0002
C16 5.008 -2.822 -4.658 0.0003 0.0011 0.0008
C17 2.812 -4.051 -3.946 0.0199 0.0588 0.0354
H18 -1.323 5.878 5.887 -0.0003 -0.0002 0.0002
H19 -3.146 4.982 8.732 0.0000 0.0000 0.0001
H20 -5.648 2.014 6.244 0.0000 0.0001 -0.0001
H21 -5.621 3.240 1.616 0.0000 0.0001 0.0000
H22 -5.640 -0.238 -0.962 -0.0001 0.0000 -0.0001
H23 -2.403 0.418 -1.542 0.0000 0.0000 0.0000
H24 -4.764 -4.669 -0.093 0.0003 0.0003 -0.0001
H25 -0.960 -6.507 -1.491 -0.0001 -0.0001 0.0001
H26 1.068 -0.320 0.957 -0.0001 0.0001 0.0002
H27 4.921 1.942 -0.353 -0.0001 -0.0003 -0.0001
H28 6.143 -3.529 -6.200 0.0001 -0.0001 -0.0002
H29 2.270 -5.600 -4.868 -0.0214 -0.0614 -0.0367

C=C[C@@H]1CCC=C1c1ccc(C(F)(F)F)cc1

atom x y z Fx Fy Fz
C1 2.064 -0.884 5.000 -0.0002 0.0003 0.0003
C2 2.230 -3.007 3.659 0.0002 -0.0003 -0.0003
C3 2.388 -3.186 0.821 0.0000 0.0001 -0.0005
C4 5.080 -3.941 -0.023 -0.0003 -0.0001 0.0002
C5 6.424 -1.415 -0.491 0.0002 0.0002 0.0001
C6 4.268 0.299 -1.177 0.0002 0.0002 -0.0002
C7 2.022 -0.670 -0.505 0.0002 -0.0004 0.0005
C8 -0.469 0.498 -0.852 0.0001 0.0000 -0.0003
C9 -0.772 2.701 -2.290 -0.0010 -0.0016 0.0012
C10 -3.129 3.792 -2.613 0.0126 -0.1060 0.0688
C11 -5.245 2.690 -1.502 0.0009 -0.0023 0.0016
C12 -7.805 3.818 -1.930 0.0001 -0.0006 -0.0003
F13 -8.881 2.930 -4.050 0.0000 0.0000 -0.0001
F14 -9.398 3.305 -0.038 -0.0003 0.0000 0.0003
F15 -7.703 6.332 -2.171 0.0005 0.0006 -0.0001
C16 -4.991 0.501 -0.081 -0.0007 0.0003 -0.0004
C17 -2.620 -0.580 0.239 0.0002 -0.0001 0.0002
H18 2.023 -0.934 7.040 0.0000 0.0000 0.0001
H19 1.955 0.949 4.099 0.0001 0.0000 -0.0001
H20 2.333 -4.801 4.648 -0.0001 -0.0002 0.0001
H21 1.016 -4.591 0.178 0.0001 0.0001 0.0001
H22 4.959 -4.981 -1.797 0.0000 -0.0001 0.0000
H23 6.031 -5.131 1.360 0.0000 0.0001 -0.0001
H24 7.856 -1.539 -1.966 -0.0002 0.0000 0.0001
H25 7.364 -0.728 1.217 0.0001 -0.0001 -0.0001
H26 4.545 2.130 -2.042 0.0000 -0.0002 0.0001
H27 0.851 3.564 -3.178 -0.0002 0.0002 -0.0001
H28 -3.304 5.291 -3.585 -0.0126 0.1096 -0.0712
H29 -6.632 -0.350 0.784 0.0000 -0.0002 0.0003
H30 -2.440 -2.263 1.380 0.0000 0.0002 -0.0001